Molecules relaxed and distorted, calculated positions (Å). Atoms in the order of the SMILES, hydrogens last

**NCC(=O)/C=C\O**

0.147 eV higher:
N1: at (2.292, -0.588, -1.076)
C2: at (0.848, -0.511, -1.179)
C3: at (0.122, 0.019, 0.049)
O4: at (0.754, 0.285, 1.106)
C5: at (-1.340, 0.129, 0.007)
C6: at (-2.019, 0.575, 1.063)
O7: at (-1.514, 0.925, 2.255)
H8: at (2.518, -1.211, -0.264)
H9: at (2.654, 0.291, -0.815)
H10: at (0.479, -1.467, -1.463)
H11: at (0.606, 0.172, -1.996)
H12: at (-1.844, -0.129, -0.902)
H13: at (-3.095, 0.656, 1.038)
H14: at (-0.527, 0.816, 2.134)

Relaxed:
N1: at (2.289, -0.589, -1.056)
C2: at (0.853, -0.492, -1.167)
C3: at (0.122, 0.003, 0.069)
O4: at (0.755, 0.289, 1.091)
C5: at (-1.319, 0.126, 0.002)
C6: at (-2.015, 0.576, 1.073)
O7: at (-1.471, 0.923, 2.228)
H8: at (2.526, -1.191, -0.277)
H9: at (2.670, 0.317, -0.814)
H10: at (0.436, -1.468, -1.428)
H11: at (0.592, 0.173, -1.993)
H12: at (-1.846, -0.134, -0.902)
H13: at (-3.091, 0.686, 1.057)
H14: at (-0.499, 0.780, 2.119)

**CC(=O)C/C=C\Br**

0.507 eV higher:
C1: at (-0.321, -2.078, 1.263)
C2: at (0.433, -1.110, 0.397)
O3: at (1.573, -1.330, -0.036)
C4: at (-0.170, 0.215, -0.040)
C5: at (0.632, 1.114, -0.922)
C6: at (0.157, 2.268, -1.409)
Br7: at (-1.583, 2.908, -1.095)
H8: at (0.318, -2.855, 1.494)
H9: at (-1.207, -2.320, 0.663)
H10: at (-0.645, -1.548, 2.119)
H11: at (-1.220, 0.051, -0.329)
H12: at (-0.313, 0.815, 0.901)
H13: at (1.558, 0.798, -1.148)
H14: at (0.781, 2.881, -2.109)

Relaxed:
C1: at (-0.325, -2.000, 1.234)
C2: at (0.480, -1.057, 0.381)
O3: at (1.583, -1.342, -0.027)
C4: at (-0.181, 0.270, 0.066)
C5: at (0.605, 1.121, -0.875)
C6: at (0.172, 2.242, -1.438)
Br7: at (-1.550, 2.945, -1.114)
H8: at (0.271, -2.870, 1.489)
H9: at (-1.216, -2.312, 0.687)
H10: at (-0.664, -1.497, 2.140)
H11: at (-1.185, 0.079, -0.324)
H12: at (-0.346, 0.790, 1.015)
H13: at (1.607, 0.789, -1.115)
H14: at (0.753, 2.843, -2.118)

**C[S@@](=O)[C@H]1NC(=O)[C@@H]1CCl**

Relaxed:
C1: at (0.350, -2.397, -0.605)
S2: at (0.452, -0.985, -1.707)
O3: at (-0.908, -0.739, -2.237)
C4: at (0.717, 0.253, -0.389)
N5: at (0.771, 1.601, -0.927)
C6: at (-0.416, 2.011, -0.366)
O7: at (-1.030, 3.037, -0.408)
C8: at (-0.574, 0.658, 0.361)
C9: at (-0.480, 0.774, 1.860)
Cl10: at (-0.330, -0.834, 2.629)
H11: at (-0.467, -2.247, 0.096)
H12: at (1.296, -2.518, -0.078)
H13: at (0.158, -3.264, -1.233)
H14: at (1.573, -0.048, 0.216)
H15: at (1.324, 1.999, -1.670)
H16: at (-1.454, 0.110, 0.030)
H17: at (0.392, 1.347, 2.163)
H18: at (-1.374, 1.239, 2.265)

2.630 eV higher:
C1: at (0.353, -2.286, -0.558)
S2: at (0.439, -0.989, -1.841)
O3: at (-0.873, -0.665, -2.179)
C4: at (0.744, 0.276, -0.405)
N5: at (0.753, 1.571, -0.993)
C6: at (-0.417, 2.091, -0.298)
O7: at (-1.008, 2.975, -0.458)
C8: at (-0.573, 0.749, 0.303)
C9: at (-0.482, 0.753, 1.874)
Cl10: at (-0.331, -0.796, 2.638)
H11: at (-0.473, -2.241, 0.005)
H12: at (1.310, -2.485, -0.073)
H13: at (0.130, -3.122, -1.198)
H14: at (1.455, 0.075, 0.225)
H15: at (1.300, 1.926, -1.688)
H16: at (-1.399, 0.139, 0.013)
H17: at (0.297, 1.444, 2.216)
H18: at (-1.347, 1.239, 2.175)